Conformers of COCSSCB(O)O, calculated (gas phase, atoms numbered as in the SMILES, hydrogens last, from a machine-learned potential, ±0.1 kcal/mol)

conformer	shape	energy above the lowest (kcal/mol)
1	C1-O2-C3-S4 72°; O2-C3-S4-S5 70°; C3-S4-S5-C6 -80°; S4-S5-C6-B7 -61°; S5-C6-B7-O8 -141°	0.00
2	C1-O2-C3-S4 176°; O2-C3-S4-S5 -73°; C3-S4-S5-C6 72°; S4-S5-C6-B7 -86°; S5-C6-B7-O8 -28°	2.07
3	C1-O2-C3-S4 -73°; O2-C3-S4-S5 121°; C3-S4-S5-C6 -89°; S4-S5-C6-B7 92°; S5-C6-B7-O8 -165°	2.28
4	C1-O2-C3-S4 -174°; O2-C3-S4-S5 -164°; C3-S4-S5-C6 -88°; S4-S5-C6-B7 97°; S5-C6-B7-O8 -86°	10.22